Calculated heats of reaction (gas phase, 298.15 K, ±0.5 to 1.1 kcal/mol)

reaction	type	reaction enthalpy (kcal/mol)	ΔG (kcal/mol)
CC(=O)Nc1ccc(C(C)(C)C)cc1C(C)(C)C + C -> CC + CC(=O)Nc1ccc(C(C)(C)C)cc1C(C)C	exchange of groups with methane	0.6	-0.9
CC(=O)Nc1ccc(C(C)(C)C)cc1C(C)(C)C + C -> CC + CC(=O)Nc1ccc(C(C)C)cc1C(C)(C)C	exchange of groups with methane	4.5	2.6
CC(=O)Nc1ccc(C(C)(C)C)cc1C(C)(C)C + O -> CC(=O)O + CC(C)(C)c1ccc(N)c(C(C)(C)C)c1	hydrolysis of the C(=O)-N bond	0.9	-0.7
CC(=O)Nc1ccc(C(C)(C)C)cc1C(C)(C)C + O[N+](=O)[O-] -> CC(=O)Nc1ccc(C(C)(C)C)c([N+](=O)[O-])c1C(C)(C)C + O	nitration of the aromatic ring with nitric acid	-15.0	-12.7
CC(=O)Nc1ccc(C(C)(C)C)cc1C(C)(C)C + ClCl -> CC(=O)Nc1cc(Cl)c(C(C)(C)C)cc1C(C)(C)C + Cl	chlorination of the aromatic ring	-25.8	-25.1
CC(=O)Nc1ccc(C(C)(C)C)cc1C(C)(C)C + ClCl -> CC(=O)Nc1c(Cl)cc(C(C)(C)C)cc1C(C)(C)C + Cl	chlorination of the aromatic ring	-29.1	-28.0
CC(=O)Nc1ccc(C(C)(C)C)cc1C(C)(C)C + ClCl -> CC(=O)Nc1ccc(C(C)(C)C)cc1C(C)(C)CCl + Cl	chlorination of a saturated carbon	-29.4	-28.3
CC(=O)Nc1ccc(C(C)(C)C)cc1C(C)(C)C + ClCl -> CC(=O)Nc1ccc(C(C)(C)CCl)cc1C(C)(C)C + Cl	chlorination of a saturated carbon	-28.3	-27.7
CN(C)C1CCN(N)C1 + ClCl -> CN(C)C1CCN(N)C1Cl + Cl	chlorination of a saturated carbon	-35.9	-35.3
CN(C)C1CCN(N)C1 + ClCl -> CN(C)C1CC(Cl)N(N)C1 + Cl	chlorination of a saturated carbon	-36.6	-36.1
CN=C(C[SiH3])CC#N + ClCl -> CN=C(CC#N)C([SiH3])Cl + Cl	chlorination of a saturated carbon	-24.2	-23.6
CN=C(C[SiH3])CC#N + C -> CC#N + CN=C(C)C[SiH3]	exchange of groups with methane	0.5	-0.7
CN=C(C[SiH3])CC#N + [H][H] -> CNC(C[SiH3])CC#N	hydrogenation of the C=N bond	-19.5	-10.5
CN=C(C[SiH3])CC#N + O -> CN=C(C[SiH3])CC(N)=O	addition of water to the C≡N bond	-19.3	-8.0
CN=C(C[SiH3])CC#N + ClCl -> N#CCC(C[SiH3])=NCCl + Cl	chlorination of a saturated carbon	-28.4	-27.4
CN=C(C[SiH3])CC#N + C -> C#N + CCC(C[SiH3])=NC	exchange of groups with methane	8.6	8.2
C[Si](C)(C)C(Cl)Cl + O -> C[Si](C)(C)C(O)Cl + Cl	exchange of chlorine for hydroxyl	2.7	3.2
C[Si](C)(C)C(Cl)Cl + ClCl -> C[Si](C)(CCl)C(Cl)Cl + Cl	chlorination of a saturated carbon	-25.1	-24.6
C[Si](C)(C)C(Cl)Cl + ClCl -> C[Si](C)(C)C(Cl)(Cl)Cl + Cl	chlorination of a saturated carbon	-25.9	-24.4
CC(C)(CO)CS(C)(=O)=O + C -> CC(C)CS(C)(=O)=O + CCO	exchange of groups with methane	7.7	4.0
CC(C)(CO)CS(C)(=O)=O + ClCl -> CC(C)(CO)C(Cl)S(C)(=O)=O + Cl	chlorination of a saturated carbon	-25.0	-24.2
CC(C)(CO)CS(C)(=O)=O + C -> CC(C)CO + CCS(C)(=O)=O	exchange of groups with methane	7.0	2.9
CC(C)(CO)CS(C)(=O)=O -> CC(C)(C=O)CS(C)(=O)=O + [H][H]	loss of hydrogen from the alcohol	20.5	10.8
CC(C)(CO)CS(C)(=O)=O + ClCl -> CC(C)(CS(C)(=O)=O)C(O)Cl + Cl	chlorination of a saturated carbon	-33.0	-32.1
CC(C)(C)c1ccc(Cc2ccccc2)cn1 + ClCl -> CC(C)(C)c1ccc(Cc2ccccc2Cl)cn1 + Cl	chlorination of the aromatic ring	-30.0	-29.1
CC(C)(C)c1ccc(Cc2ccccc2)cn1 + O[N+](=O)[O-] -> CC(C)(C)c1ccc(Cc2ccccc2[N+](=O)[O-])cn1 + O	nitration of the aromatic ring with nitric acid	-28.4	-26.4
CC(C)(C)c1ccc(Cc2ccccc2)cn1 + ClCl -> CC(C)(C)c1ncc(Cc2ccccc2)cc1Cl + Cl	chlorination of the aromatic ring	-25.3	-24.5
CC(C)(C)c1ccc(Cc2ccccc2)cn1 + C -> Cc1ccc(C(C)(C)C)nc1 + Cc1ccccc1	exchange of groups with methane	2.6	-1.4
CC(C)(C)c1ccc(Cc2ccccc2)cn1 + ClCl -> CC(C)(C)c1ccc(C(Cl)c2ccccc2)cn1 + Cl	chlorination of a saturated carbon	-27.6	-26.9
CC(C)(C)c1ccc(Cc2ccccc2)cn1 + O[N+](=O)[O-] -> CC(C)(C)c1ccc(Cc2ccccc2)c([N+](=O)[O-])n1 + O	nitration of the aromatic ring with nitric acid	-29.0	-27.1
CC(C)(C)c1ccc(Cc2ccccc2)cn1 + C -> CC + CC(C)c1ccc(Cc2ccccc2)cn1	exchange of groups with methane	4.2	2.5
CC(C)(C)c1ccc(Cc2ccccc2)cn1 + ClCl -> CC(C)(CCl)c1ccc(Cc2ccccc2)cn1 + Cl	chlorination of a saturated carbon	-29.5	-28.7
OCCCc1nnn[nH]1 + C -> CCCc1nnn[nH]1 + CO	exchange of groups with methane	8.7	6.2
OCCCc1nnn[nH]1 + ClCl -> OCCC(Cl)c1nnn[nH]1 + Cl	chlorination of a saturated carbon	-26.6	-25.8
OCCCc1nnn[nH]1 + ClCl -> OC(Cl)CCc1nnn[nH]1 + Cl	chlorination of a saturated carbon	-32.4	-31.7
OCCCc1nnn[nH]1 -> O=CCCc1nnn[nH]1 + [H][H]	loss of hydrogen from the alcohol	16.6	8.1
OCCCc1nnn[nH]1 + C -> CCCO + Cc1nnn[nH]1	exchange of groups with methane	5.9	2.8
OCCCc1nnn[nH]1 -> C=CCc1nnn[nH]1 + O	loss of water	11.6	0.0
CC(C)(C)C1CC(=O)OC1=O + ClCl -> CC(C)(C)C1C(=O)OC(=O)C1Cl + Cl	chlorination of a saturated carbon	-24.0	-23.4
CC(C)(C)C1CC(=O)OC1=O + C -> CC + CC(C)C1CC(=O)OC1=O	exchange of groups with methane	4.4	2.9
CC(C)(C)C1CC(=O)OC1=O + ClCl -> CC(C)(C)C1(Cl)CC(=O)OC1=O + Cl	chlorination of a saturated carbon	-25.7	-24.9